Computed positions (Å), a relaxed molecule. Atoms in no particular order

13
C5H5BrF2
Br 0.266 -1.417 -4.059
H 0.592 1.492 2.034
C -0.084 -0.661 -1.357
C -0.466 -0.084 1.000
H -1.223 -0.849 1.115
C 0.171 0.115 -0.158
C -0.176 0.736 2.201
C 0.574 -0.429 -2.496
F 0.231 -0.059 3.229
F -1.304 1.366 2.629
H 1.327 0.336 -2.605
H -0.830 -1.444 -1.311
H 0.921 0.897 -0.224

SMILES: FC(F)/C=C/C=C/Br